Geometry and vibrations, calculated (gas phase, Å, at the energy minimum)

C[C@H]1CCc2cnncc2O1, C8H10N2O

Harmonic vibrations (cm^-1): 74, 145, 214, 232, 256, 278, 388, 396, 438, 476, 508, 564, 611, 656, 765, 781, 824, 879, 908, 922, 948, 968, 972, 1018, 1033, 1100, 1135, 1170, 1205, 1226, 1234, 1247, 1290, 1312, 1337, 1343, 1380, 1404, 1411, 1429, 1481, 1487, 1493, 1495, 1508, 1608, 1637, 3011, 3040, 3046, 3051, 3092, 3104, 3132, 3140, 3168, 3193
Zero-point energy: 4.721 eV
Entropy at 298.15 K (vibrations below 60 cm^-1 counted as 60): 385.9 J/(mol K)
Rotational constants (GHz): 2.607, 0.844, 0.655

21
C[C@H]1CCc2cnncc2O1
C -0.3762 1.2666 -0.8361
N -1.2907 -3.2925 0.5617
H -2.2340 0.2097 -1.2165
H 0.2976 1.5160 1.1844
N 0.0103 -3.4141 0.8546
C 0.7214 1.2424 0.2119
C 0.3532 -1.0847 0.3913
H -2.0875 0.8523 0.4078
H 1.8414 -2.5125 1.0164
H -2.8036 -2.0812 -0.0558
H -0.7097 2.2939 -0.9819
H 2.3072 1.8634 -1.0874
C 1.8903 2.1352 -0.1188
H 1.5681 3.1745 -0.1550
C -1.7469 -2.1068 0.1822
C -0.9822 -0.9426 0.0708
C 0.7996 -2.3568 0.7707
H 0.0433 0.9143 -1.7809
H 2.6690 2.0369 0.6340
O 1.2603 -0.0869 0.3468
C -1.5308 0.3727 -0.4003

C[C@H]1CCc2nc(CCO)c(C(N)=O)cc2OC1, C13H18N2O3

Harmonic vibrations (cm^-1): 34, 46, 54, 72, 124, 136, 153, 164, 190, 216, 222, 269, 275, 296, 303, 330, 358, 368, 392, 406, 435, 471, 478, 527, 546, 577, 590, 602, 618, 682, 716, 731, 762, 783, 799, 830, 886, 897, 922, 945, 951, 968, 971, 1031, 1053, 1073, 1084, 1102, 1109, 1110, 1125, 1180, 1190, 1198, 1222, 1230, 1241, 1262, 1286, 1302, 1320, 1324, 1356, 1358, 1381, 1384, 1399, 1406, 1414, 1425, 1445, 1451, 1462, 1483, 1488, 1492, 1505, 1507, 1510, 1512, 1605, 1625, 1642, 1760, 3006, 3012, 3018, 3029, 3032, 3034, 3055, 3073, 3097, 3099, 3100, 3107, 3110, 3118, 3194, 3595, 3729, 3742
Zero-point energy: 8.263 eV
Entropy at 298.15 K (vibrations below 60 cm^-1 counted as 60): 548.7 J/(mol K)
Rotational constants (GHz): 0.615, 0.275, 0.203

36
C[C@H]1CCc2nc(CCO)c(C(N)=O)cc2OC1
O 2.3652 2.0575 -2.5951
H 1.9006 1.9713 -1.7540
C -0.0139 0.6864 4.6332
H -2.1697 -2.9638 -2.4846
C 1.5101 1.4284 -3.5287
H 0.1737 2.6467 0.4206
H -1.4051 2.1559 1.0285
C 1.2716 -0.0410 -3.2187
C -0.2115 -1.4764 -1.7103
H -1.4377 -2.5173 -0.2669
O -1.6729 -0.6699 1.5274
H -1.3014 -4.0759 -3.4680
H 1.2134 1.1626 2.2352
C -0.8944 -0.6201 2.7292
H -0.6441 0.1232 5.3212
C 0.4625 -0.2724 -1.9673
C -0.9248 -1.5998 -0.5222
H -1.4710 -1.1856 3.4599
N 0.3940 0.7477 -1.1020
C -0.3007 0.6416 0.0360
H -1.6229 1.2716 3.3383
H 0.7751 -0.5178 -4.0646
C -0.6469 0.7844 3.2502
O 0.8658 -2.9187 -3.2752
H 0.0559 -1.1387 2.5636
C -0.1432 -2.6268 -2.6636
H 0.3758 2.5988 2.7900
H 0.5514 1.9543 -3.5907
H 2.2318 -0.5494 -3.1155
N -1.2920 -3.3605 -2.7627
C 0.2246 1.6238 2.3227
H 1.9978 1.5101 -4.4983
C -0.9577 -0.5423 0.3700
H 0.1453 1.6774 5.0556
C -0.3611 1.8458 0.9274
H 0.9561 0.1889 4.5795

C[C@H]1CCc2nc(N)ncc2[C@H]1[C@H](CC(F)F)c1cncs1, C15H18F2N4S

Harmonic vibrations (cm^-1): 31, 38, 49, 62, 64, 68, 81, 126, 155, 178, 187, 192, 210, 226, 251, 270, 301, 336, 346, 371, 381, 444, 456, 464, 470, 489, 508, 520, 534, 569, 598, 609, 631, 644, 672, 679, 701, 759, 768, 786, 810, 811, 854, 870, 881, 887, 903, 936, 971, 977, 999, 1017, 1035, 1052, 1074, 1092, 1104, 1126, 1130, 1140, 1143, 1156, 1176, 1201, 1224, 1238, 1240, 1241, 1257, 1278, 1292, 1305, 1323, 1330, 1348, 1359, 1367, 1382, 1388, 1393, 1397, 1405, 1425, 1446, 1457, 1464, 1472, 1492, 1499, 1500, 1507, 1511, 1561, 1595, 1629, 1650, 2969, 3032, 3039, 3044, 3048, 3060, 3064, 3079, 3094, 3100, 3112, 3119, 3125, 3184, 3216, 3230, 3611, 3743
Zero-point energy: 8.766 eV
Entropy at 298.15 K (vibrations below 60 cm^-1 counted as 60): 611.7 J/(mol K)
Rotational constants (GHz): 0.384, 0.186, 0.140

40
C[C@H]1CCc2nc(N)ncc2[C@H]1[C@H](CC(F)F)c1cncs1
N 1.8984 -3.0264 3.9907
C 2.6170 0.4433 -0.8793
N 2.4247 -1.7556 2.1478
C -1.9797 2.8156 -3.3378
F -3.7719 -0.7313 0.6470
C 1.2151 1.0200 -0.6827
H 1.4051 1.5657 1.4200
C -3.5396 -0.8769 -0.6900
H 1.2208 -3.6294 4.4180
H 3.3230 1.2455 -1.0991
C -1.5737 1.3093 -1.4754
F -4.2143 -1.9855 -1.0908
C 3.1015 -0.3397 0.3385
H 0.9415 1.5377 -1.6036
C 1.4778 -2.3122 2.9079
S -1.3949 1.2008 -3.1884
H 3.8751 -1.0575 0.0660
H -1.7496 -1.9427 -0.3775
H 2.8567 -3.3206 3.9869
H 0.4314 -0.8243 -1.3647
C -2.0667 -1.0596 -0.9294
C -0.2219 -1.4968 1.6695
H -2.0692 3.2815 -4.3065
H -1.2931 -1.3829 1.5658
C 0.6601 -0.9358 0.7484
C 2.0149 -1.0629 1.0857
H 0.1639 2.4641 0.5528
C 1.1565 2.0244 0.4630
H -1.5590 0.5167 0.4546
N 0.1573 -2.1860 2.7431
H 3.5648 0.3312 1.0656
N -2.2941 3.3978 -2.2207
H -3.9734 -0.0148 -1.1948
H 1.8618 2.8367 0.2864
H -2.2850 2.8747 -0.1643
H -1.9222 -1.2721 -1.9902
C -2.0663 2.5440 -1.1686
H 2.5983 -0.2087 -1.7555
C -1.2480 0.1819 -0.5385
C 0.2567 -0.1692 -0.5000

C[C@H]1CCc2nc(N)ncc2[C@H]1[C@@H](CC(F)F)c1cncs1, C15H18F2N4S

Harmonic vibrations (cm^-1): 27, 45, 46, 59, 67, 71, 99, 106, 150, 183, 190, 213, 228, 236, 258, 277, 318, 328, 335, 374, 424, 438, 449, 465, 472, 493, 507, 527, 544, 574, 584, 609, 612, 632, 652, 666, 727, 756, 771, 790, 812, 821, 840, 879, 882, 903, 915, 952, 958, 973, 987, 996, 1029, 1050, 1089, 1093, 1107, 1115, 1126, 1142, 1156, 1170, 1192, 1200, 1220, 1237, 1239, 1256, 1267, 1277, 1288, 1301, 1331, 1337, 1341, 1358, 1365, 1374, 1384, 1399, 1405, 1411, 1416, 1442, 1454, 1467, 1473, 1485, 1496, 1502, 1506, 1515, 1556, 1600, 1629, 1651, 2996, 3009, 3030, 3030, 3049, 3050, 3068, 3090, 3102, 3103, 3105, 3111, 3116, 3156, 3212, 3228, 3606, 3736
Zero-point energy: 8.770 eV
Entropy at 298.15 K (vibrations below 60 cm^-1 counted as 60): 607.0 J/(mol K)
Rotational constants (GHz): 0.340, 0.213, 0.193

40
C[C@H]1CCc2nc(N)ncc2[C@H]1[C@@H](CC(F)F)c1cncs1
C -0.3274 -1.9960 1.5094
C -0.7664 -0.0589 -3.1400
C 1.4379 -0.1564 -1.9310
H -2.4864 2.5726 1.4205
C -2.2799 0.4513 0.9086
C 0.0316 -0.7428 -2.0379
H -0.8299 3.2171 -1.4190
N 2.3566 -1.9061 1.2394
H 1.3781 0.8870 -1.6220
H -0.3142 -0.2633 -4.1099
F -3.9658 1.4754 2.1697
H 3.1888 -0.3842 -0.6574
H -1.7541 0.2078 1.8328
C -0.3105 1.7033 0.0367
C -1.2987 0.6134 -0.2588
H -1.5671 -1.4088 -0.7979
F -3.8154 2.0138 0.0546
H 2.6794 -1.8535 -1.4501
H 2.0874 -3.3943 4.0314
C -0.2104 2.9142 -0.5876
N 2.5233 -2.7977 3.3528
C -3.0821 1.6990 1.1611
C 1.7359 -2.3899 2.3173
H 3.4883 -2.9643 3.1354
C 1.5861 -1.4034 0.2723
N 0.7422 3.7791 -0.1097
H 1.9009 -0.1602 -2.9194
H -1.8849 0.9669 -1.1090
N 0.4107 -2.5046 2.4881
S 0.8438 1.6489 1.3172
C 0.1923 -1.3706 0.3771
H -1.7982 -0.4121 -3.1692
H 2.1602 3.7176 1.4397
C 1.3627 3.2361 0.8955
H -2.9903 -0.3506 0.6988
C -0.6947 -0.7563 -0.6791
H -0.7802 1.0237 -3.0098
C 2.3074 -0.9474 -0.9631
H -1.3998 -2.1078 1.6256
H 0.1431 -1.7981 -2.3132